Computed positions (Å), a relaxed molecule. Atoms in the order of the SMILES, hydrogens last

atom x y z
O1 0.940 1.877 -4.216
B2 1.066 2.222 -2.902
O3 1.589 3.442 -2.587
N4 0.654 1.277 -1.870
C5 0.489 1.712 -0.678
C6 0.088 0.854 0.435
C7 -0.149 -0.460 0.269
C8 -0.541 -1.365 1.308
C9 -0.802 -2.706 1.290
C10 -1.146 -3.072 2.624
C11 -1.069 -1.931 3.354
O12 -0.705 -0.882 2.574
H13 0.580 0.992 -4.292
H14 1.813 3.942 -3.373
H15 0.643 2.768 -0.432
H16 -0.012 1.310 1.411
H17 -0.041 -0.883 -0.721
H18 -0.750 -3.342 0.423
H19 -1.412 -4.046 2.992
H20 -1.238 -1.709 4.391

SMILES: OB(O)/N=C/C=C/c1ccco1